# Conformers of C=C(C)[C@@H](N)C(=O)NC, calculated (gas phase, atoms numbered as in the SMILES, hydrogens last, machine-learned potential, ±0.004 eV)

{"conformer": "1", "shape": "C1-C2-C4-N5 -18°; C2-C4-N5-H16 -48°; C2-C4-C6-O7 78°; C4-C6-N8-C9 174°", "energy_above_the_lowest_ev": 0.000}
{"conformer": "2", "shape": "C1-C2-C4-N5 118°; C2-C4-N5-H16 -47°; C2-C4-C6-O7 75°; C4-C6-N8-C9 175°", "energy_above_the_lowest_ev": 0.045}
{"conformer": "3", "shape": "C1-C2-C4-N5 109°; C2-C4-N5-H16 -67°; C2-C4-C6-O7 37°; C4-C6-N8-C9 -175°", "energy_above_the_lowest_ev": 0.050}
{"conformer": "4", "shape": "C1-C2-C4-N5 128°; C2-C4-N5-H16 90°; C2-C4-C6-O7 -125°; C4-C6-N8-C9 -176°", "energy_above_the_lowest_ev": 0.081}
{"conformer": "5", "shape": "C1-C2-C4-N5 -17°; C2-C4-N5-H16 54°; C2-C4-C6-O7 30°; C4-C6-N8-C9 -177°", "energy_above_the_lowest_ev": 0.086}